Geometry, computed (gas phase, Å, at the energy minimum):

COCOCCF, C4H9FO2:

16
COCOCCF C4H9FO2
C 0.3235 1.6319 -1.5409
O -0.1056 1.8118 -0.2004
C -1.1596 0.9666 0.1371
O -0.8205 -0.3907 0.0842
C 0.1494 -0.7520 1.0473
C 0.6238 -2.1411 0.7417
F 1.3928 -2.1369 -0.4112
H 1.0837 2.3832 -1.7283
H -0.5100 1.7762 -2.2334
H 0.7421 0.6373 -1.6916
H -1.9927 1.0792 -0.5601
H -1.4565 1.2557 1.1479
H -0.2894 -0.7344 2.0522
H 0.9939 -0.0606 1.0233
H 1.2441 -2.5158 1.5554
H -0.2190 -2.8104 0.5769

Rotational constants (GHz): 4.599, 1.509, 1.262

COCOCN, C3H9NO2:

15
COCOCN C3H9NO2
C -0.7452 0.1005 -1.8242
O -0.3052 -0.9162 -0.9419
C -0.9288 -0.8407 0.3112
O -0.5682 0.2802 1.0582
C 0.7806 0.2439 1.5359
N 1.7858 0.6979 0.6252
H -0.2540 -0.0713 -2.7769
H -0.4838 1.0904 -1.4489
H -1.8288 0.0492 -1.9606
H -0.6437 -1.7591 0.8287
H -2.0132 -0.7833 0.1923
H 1.0131 -0.7815 1.8317
H 0.7858 0.8824 2.4146
H 1.7730 0.1437 -0.2193
H 1.6325 1.6639 0.3740

Rotational constants (GHz): 5.678, 2.612, 2.115

COCOCOC, C4H10O3:

17
COCOCOC C4H10O3
C 1.1989 2.3130 1.0950
O 1.6177 1.1271 0.4433
C 0.8609 0.0185 0.8141
O -0.4733 0.0958 0.3687
C -0.5892 -0.0764 -1.0244
O -0.3676 -1.3915 -1.4254
C -1.3722 -2.2765 -0.9626
H 1.8735 3.1021 0.7789
H 0.1760 2.5745 0.8241
H 1.2607 2.1968 2.1803
H 1.3593 -0.8481 0.3830
H 0.7956 -0.0658 1.9009
H 0.1487 0.5292 -1.5477
H -1.6047 0.2423 -1.2688
H -2.3544 -1.9710 -1.3337
H -1.3997 -2.3099 0.1262
H -1.1303 -3.2602 -1.3519

Rotational constants (GHz): 7.928, 1.247, 1.237